**Torsional profiles of C/N=C(/C)C1CC1 (computed, isolated molecules, the rest relaxed at each angle, atoms numbered as in the SMILES, hydrogens last, from a machine-learned potential, ±0.004 eV)**

N2-C3-C5-C6 angle (degrees)  energy (eV)
0                            0.198
30                           0.120
60                           0.070
90                           0.041
120                          0.001
150                          0.008
180                          0.012
210                          0.008
240                          0.001
270                          0.041
300                          0.070
330                          0.120